Bond lengths and angles, computed (gas phase, atoms numbered as in the SMILES, hydrogens last):

**COc1ccc(COCBr)cc1**

{"bond": "C1-O2", "length_angstrom": 1.415}
{"bond": "O2-C3", "length_angstrom": 1.357}
{"bond": "C3:C4", "length_angstrom": 1.399}
{"bond": "C4:C5", "length_angstrom": 1.381}
{"bond": "C5:C6", "length_angstrom": 1.400}
{"bond": "C6-C7", "length_angstrom": 1.499}
{"bond": "C7-O8", "length_angstrom": 1.436}
{"bond": "O8-C9", "length_angstrom": 1.365}
{"bond": "C9-Br10", "length_angstrom": 1.990}
{"bond": "C6:C11", "length_angstrom": 1.387}
{"bond": "C11:C12", "length_angstrom": 1.396}
{"bond": "C12:C3", "length_angstrom": 1.390}

{"angle": "C1-O2-C3", "value_degrees": 116.9}
{"angle": "O2-C3-C4", "value_degrees": 115.6}
{"angle": "O2-C3-C12", "value_degrees": 124.5}
{"angle": "C4-C3-C12", "value_degrees": 119.9}
{"angle": "C3-C4-C5", "value_degrees": 120.0}
{"angle": "C4-C5-C6", "value_degrees": 120.9}
{"angle": "C5-C6-C7", "value_degrees": 120.5}
{"angle": "C5-C6-C11", "value_degrees": 118.5}
{"angle": "C7-C6-C11", "value_degrees": 121.0}
{"angle": "C6-C7-O8", "value_degrees": 113.1}
{"angle": "C7-O8-C9", "value_degrees": 114.8}
{"angle": "O8-C9-Br10", "value_degrees": 113.0}
{"angle": "C6-C11-C12", "value_degrees": 121.4}
{"angle": "C11-C12-C3", "value_degrees": 119.3}

**COc1ccc(COCC(C)(C)C)cc1**

{"bond": "C1-O2", "length_angstrom": 1.413}
{"bond": "O2-C3", "length_angstrom": 1.360}
{"bond": "C3:C4", "length_angstrom": 1.390}
{"bond": "C4:C5", "length_angstrom": 1.397}
{"bond": "C5:C6", "length_angstrom": 1.385}
{"bond": "C6-C7", "length_angstrom": 1.507}
{"bond": "C7-O8", "length_angstrom": 1.414}
{"bond": "O8-C9", "length_angstrom": 1.414}
{"bond": "C9-C10", "length_angstrom": 1.522}
{"bond": "C10-C11", "length_angstrom": 1.526}
{"bond": "C10-C12", "length_angstrom": 1.526}
{"bond": "C10-C13", "length_angstrom": 1.526}
{"bond": "C6:C14", "length_angstrom": 1.399}
{"bond": "C14:C15", "length_angstrom": 1.381}
{"bond": "C15:C3", "length_angstrom": 1.399}

{"angle": "C1-O2-C3", "value_degrees": 116.9}
{"angle": "O2-C3-C4", "value_degrees": 124.5}
{"angle": "O2-C3-C15", "value_degrees": 115.6}
{"angle": "C4-C3-C15", "value_degrees": 119.8}
{"angle": "C3-C4-C5", "value_degrees": 119.2}
{"angle": "C4-C5-C6", "value_degrees": 121.5}
{"angle": "C5-C6-C7", "value_degrees": 121.7}
{"angle": "C5-C6-C14", "value_degrees": 118.4}
{"angle": "C7-C6-C14", "value_degrees": 119.9}
{"angle": "C6-C7-O8", "value_degrees": 113.0}
{"angle": "C7-O8-C9", "value_degrees": 112.5}
{"angle": "O8-C9-C10", "value_degrees": 109.8}
{"angle": "C9-C10-C11", "value_degrees": 107.5}
{"angle": "C9-C10-C12", "value_degrees": 110.0}